Ladder of single atoms of O and P, P8O9, calculated

Start (Å):
O -0.04 0.03 0.03
P 0.04 1.67 -0.06
O -0.12 3.28 0.04
P 0.02 4.81 -0.05
O -0.06 6.57 0.01
P -0.00 8.14 0.02
O -0.01 9.79 -0.04
P 3.44 0.09 0.01
O 3.44 1.55 0.08
P 3.46 3.28 -0.02
O 3.40 5.02 0.06
P 3.35 6.56 -0.14
O 3.35 8.02 -0.04
P 3.55 9.78 0.05
O 1.68 1.76 0.08
P 1.66 5.21 0.10
O 1.68 8.25 -0.17

Relaxed: P8O9
Energy released: 3043 kJ/mol, ±2%

Relaxed positions (Å):
O 0.13 1.30 -1.32
P 1.30 1.88 -0.68
O -0.03 4.33 -1.01
P -0.61 4.86 0.22
O -0.11 6.38 0.51
P 0.85 7.51 -0.11
O 0.14 8.71 -0.49
P 3.26 2.22 -1.14
O 3.62 2.57 0.50
P 2.51 2.92 1.61
O 2.11 4.47 1.18
P 3.28 6.52 -1.06
O 3.62 7.84 -0.08
P 2.58 7.69 1.25
O 1.20 2.21 0.89
P 3.33 5.59 0.99
O 1.67 6.79 -1.30

Heated to 2200 K, 1.5 ps at each temperature: P6O7 and P2O2